Relaxed molecules, calculated positions (pm). Atoms in the order of the SMILES, hydrogens last

atom x y z
C1 102.8 301.8 97.5
C2 180.2 240.1 -18.3
C3 87.3 165.9 -112.5
S4 170.7 86.1 -253.0
S5 296.9 -47.5 -167.0
C6 193.2 -197.1 -149.3
C7 73.7 -174.9 -62.5
C8 -53.0 -162.4 -117.7
C9 -164.3 -132.9 -38.7
C10 -148.2 -115.9 98.3
O11 -248.9 -86.9 184.8
C12 -378.2 -71.8 129.6
C13 -21.2 -129.0 155.4
C14 87.8 -158.0 75.8
H15 28.5 373.0 61.3
H16 50.3 224.9 154.3
H17 169.3 354.6 165.5
H18 254.8 170.1 19.8
H19 234.0 317.0 -73.7
H20 17.8 235.0 -160.9
H21 28.5 91.3 -59.2
H22 261.6 -270.5 -106.2
H23 164.5 -230.7 -248.7
H24 -65.8 -174.0 -224.5
H25 -261.1 -123.5 -85.2
H26 -381.0 10.0 57.5
H27 -443.8 -48.8 213.0
H28 -411.5 -163.8 81.4
H29 -11.0 -115.9 262.3
H30 186.1 -166.0 120.6

SMILES: CCCSSCc1ccc(OC)cc1

---

atom x y z
C1 -185.1 -16.3 165.5
C2 -81.8 33.5 67.7
F3 28.7 79.0 142.7
C4 -33.7 -72.8 -28.7
C5 47.7 -21.1 -147.1
C6 169.6 62.0 -109.5
O7 255.6 -5.0 -19.0
H8 -147.5 -103.5 218.9
H9 -209.5 61.3 237.8
H10 -276.0 -44.4 112.5
H11 -118.6 121.1 13.9
H12 -121.4 -125.7 -66.4
H13 24.6 -145.4 28.5
H14 -16.4 39.6 -211.7
H15 80.5 -106.8 -206.1
H16 228.4 81.9 -198.8
H17 138.7 158.3 -68.2
H18 216.4 4.1 68.2

SMILES: C[C@@H](F)CCCO

---

atom x y z
C1 -85.3 7.9 -203.5
C2 41.0 -28.7 -184.0
C3 105.7 -38.3 -49.1
O4 9.7 1.3 47.3
C5 49.4 -4.7 174.7
C6 -29.5 29.3 277.6
C7 -167.3 76.3 262.0
O8 -228.8 88.9 158.9
O9 -221.9 105.6 382.5
C10 131.3 -63.3 -298.2
F11 183.6 -186.1 -283.3
F12 69.9 -60.2 -416.1
F13 235.3 21.5 -304.9
H14 -148.0 33.3 -119.4
H15 -126.1 12.8 -303.2
H16 193.2 27.1 -44.3
H17 138.3 -140.9 -30.0
H18 150.9 -39.1 192.0
H19 10.6 21.8 377.4
H20 -311.7 135.4 363.9

SMILES: C=C(CO/C=C\C(=O)O)C(F)(F)F

---

atom x y z
C1 0.2 227.6 117.1
C2 0.4 203.1 -14.3
C3 -19.1 312.7 -114.8
C4 21.5 66.2 -73.8
C5 2.0 -49.5 22.3
O6 -131.1 -52.6 73.6
C7 20.0 -184.1 -46.7
O8 -80.0 -204.3 -143.9
C9 16.8 -300.0 53.8
C10 127.7 -292.9 148.6
N11 216.7 -282.9 221.9
H12 16.5 150.2 190.8
H13 -13.7 328.2 154.2
H14 -109.6 295.4 -173.2
H15 64.2 314.9 -185.3
H16 -26.5 410.0 -66.9
H17 122.7 61.4 -115.1
H18 -46.6 53.0 -158.3
H19 73.9 -42.6 104.6
H20 -154.4 37.0 99.8
H21 115.7 -184.7 -99.0
H22 -162.5 -175.0 -103.7
H23 22.2 -394.0 -0.7
H24 -77.1 -297.5 108.9

SMILES: C=C(C)C[C@@H](O)[C@H](O)CC#N

---

atom x y z
C1 -277.2 -420.1 27.6
C2 -216.6 -286.8 57.1
O3 -249.4 -210.7 143.6
O4 -114.3 -261.4 -30.6
C5 -47.4 -142.9 -15.1
C6 53.4 -112.9 -97.0
C7 131.3 12.0 -86.4
O8 222.7 32.2 -164.0
C9 96.5 111.4 22.9
C10 177.6 237.3 15.1
C11 128.1 350.7 -69.5
C12 124.6 361.5 80.7
H13 -313.9 -421.6 -74.8
H14 -201.0 -497.2 36.5
H15 -358.2 -438.8 97.1
H16 -83.0 -81.0 65.9
H17 82.7 -181.1 -175.6
H18 -10.0 135.1 16.7
H19 110.9 61.6 119.3
H20 284.6 222.9 17.0
H21 34.1 337.1 -121.0
H22 201.0 409.4 -123.0
H23 28.3 355.2 129.2
H24 195.1 428.0 128.3

SMILES: CC(=O)O/C=C/C(=O)CC1CC1

---

atom x y z
C1 94.3 87.4 235.2
S2 2.1 147.5 93.0
O3 102.6 189.6 -7.6
C4 -59.0 -17.0 38.4
C5 50.6 -96.1 -34.9
C6 23.9 -75.8 -185.6
C7 -117.8 -26.1 -190.4
C8 -162.0 3.3 -68.3
Cl9 -316.7 66.8 -28.5
H10 148.1 173.0 275.0
H11 164.5 10.5 203.8
H12 24.7 49.2 309.7
H13 -99.3 -66.0 127.1
H14 150.5 -62.6 -7.5
H15 40.8 -201.4 -8.8
H16 36.7 -168.1 -241.9
H17 91.3 -1.2 -227.8
H18 -175.0 -13.2 -281.0

SMILES: C[S@@](=O)[C@@H]1CCC=C1Cl

---

atom x y z
C1 83.7 -184.3 -271.8
C2 147.1 -50.7 -247.3
O3 262.2 -26.6 -278.3
C4 63.8 55.4 -177.8
C5 126.5 89.2 -45.2
O6 254.1 137.4 -53.6
C7 67.9 78.9 74.6
C8 -70.8 35.4 104.4
C9 -158.7 124.9 195.6
C10 -217.9 -3.4 257.4
C11 -92.7 -78.5 207.5
H12 154.4 -251.8 -319.0
H13 49.6 -225.5 -176.7
H14 -4.5 -171.9 -334.8
H15 -38.9 22.5 -165.2
H16 65.0 144.6 -240.9
H17 292.2 107.0 -137.3
H18 128.8 108.0 159.7
H19 -126.7 12.1 13.7
H20 -96.1 177.8 267.6
H21 -225.7 196.0 147.7
H22 -307.1 -35.5 203.8
H23 -238.6 -3.9 364.2
H24 -13.6 -77.0 282.4
H25 -104.0 -179.9 169.6

SMILES: CC(=O)C/C(O)=C\C1CCC1

---

atom x y z
N1 112.6 -298.0 -134.6
C2 83.6 -244.3 -25.3
C3 -50.9 -195.6 17.2
C4 -58.6 -44.9 8.4
C5 -57.6 18.0 -116.1
C6 -64.1 156.0 -126.6
C7 -71.4 235.4 -11.8
N8 -84.2 374.0 -22.1
C9 -72.2 172.9 112.9
C10 -65.4 34.6 122.4
N11 195.2 -219.2 76.0
O12 162.3 -182.6 187.4
O13 309.4 -239.5 38.3
H14 213.1 -315.9 -138.8
H15 -122.5 -241.8 -50.6
H16 -71.9 -228.4 118.7
H17 -51.5 -42.0 -206.1
H18 -64.1 203.0 -224.1
H19 -46.6 413.0 -106.9
H20 -52.3 424.7 58.8
H21 -78.4 232.8 202.8
H22 -64.5 -12.1 220.0

SMILES: N=C(Cc1ccc(N)cc1)[N+](=O)[O-]